Calculated electron affinities of radicals (isolated molecules, 298.15 K, from a machine-learned potential, ±0.4 kcal/mol)

| radical | anion | electron affinity (kcal/mol) |
| --- | --- | --- |
| [O]C(O)CC1CC1 | [O-]C(O)CC1CC1 | 55.8 |